## Bond dissociation enthalpies of CC(=O)Nc1cc(OC(=O)C2CCCOC2)cnn1 (calculated, isolated molecules, 298.15 K, machine-learned potential, ±0.7 kcal/mol)

bond: radicals formed | bond dissociation enthalpy (kcal/mol)
C-C: methyl radical, [CH3] + O=[C]Nc1cc(OC(=O)C2CCCOC2)cnn1 | 89.6
C-N: acetyl radical, C[C]=O + [NH]c1cc(OC(=O)C2CCCOC2)cnn1 | 88.9
C-N: CC([NH])=O + O=C(Oc1c[c]nnc1)C1CCCOC1 | 112.5
C-O: CC(=O)Nc1c[c]cnn1 + [O]C(=O)C1CCCOC1 | 99.1
C-O: CC(=O)Nc1cc([O])cnn1 + O=[C]C1CCCOC1 | 82.3
C-C: CC(=O)Nc1cc(O[C]=O)cnn1 + [CH]1CCCOC1 | 93.1
C-H: [CH2]C(=O)Nc1cc(OC(=O)C2CCCOC2)cnn1 + hydrogen atom, [H] | 98.1
N-H: CC(=O)[N]c1cc(OC(=O)C2CCCOC2)cnn1 + hydrogen atom, [H] | 106.7
C-H: CC(=O)Nc1[c]c(OC(=O)C2CCCOC2)cnn1 + hydrogen atom, [H] | 114.7
C-H: CC(=O)Nc1cc(OC(=O)[C]2CCCOC2)cnn1 + hydrogen atom, [H] | 92.2
C-H: CC(=O)Nc1cc(OC(=O)C2[CH]CCOC2)cnn1 + hydrogen atom, [H] | 99.8
C-H: CC(=O)Nc1cc(OC(=O)C2C[CH]COC2)cnn1 + hydrogen atom, [H] | 100.6
C-H: CC(=O)Nc1cc(OC(=O)C2CC[CH]OC2)cnn1 + hydrogen atom, [H] | 96.5
C-H: CC(=O)Nc1cc(OC(=O)C2[CH]OCCC2)cnn1 + hydrogen atom, [H] | 96.4
C-H: CC(=O)Nc1cc(OC(=O)C2CCCOC2)[c]nn1 + hydrogen atom, [H] | 110.1